Calculated enthalpies of homolysis of C#CC1CC(S)CCC1C=C (isolated molecules, 298.15 K, ±0.02 eV):

bond: radicals formed, enthalpy of homolysis (eV)
- C-C: [C]#C + C=CC1[CH]CC(S)CC1, 5.384
- C-S: C#CC1C[CH]CCC1C=C + sulfanyl radical ([SH]), 3.256
- C-C: C#CC1[CH]CCC(S)C1 + vinyl radical ([CH]=C), 4.378
- C-H: [C]#CC1CC(S)CCC1C=C + hydrogen atom ([H]), 5.766
- C-H: C#C[C]1CC(S)CCC1C=C + hydrogen atom ([H]), 3.808
- C-H: C#CC1[CH]C(S)CCC1C=C + hydrogen atom ([H]), 4.332
- C-H: C#CC1C[C](S)CCC1C=C + hydrogen atom ([H]), 4.051
- S-H: C#CC1CC([S])CCC1C=C + hydrogen atom ([H]), 3.789
- C-H: C#CC1CC(S)[CH]CC1C=C + hydrogen atom ([H]), 4.346
- C-H: C#CC1CC(S)C[CH]C1C=C + hydrogen atom ([H]), 4.331
- C-H: C#CC1CC(S)CC[C]1C=C + hydrogen atom ([H]), 3.671
- C-H: C#CC1CC(S)CCC1[C]=C + hydrogen atom ([H]), 4.693
- C-H: [CH]=CC1CCC(S)CC1C#C + hydrogen atom ([H]), 4.836